**Geometry (computed, gas phase, Å, at the energy minimum)**

c1coc(O[C@@H]2C[C@@H]3CC[C@H]4CCCC[C@@]432)c1, C15H20O2

37
c1coc(O[C@@H]2C[C@@H]3CC[C@H]4CCCC[C@@]432)c1
C -0.6811 0.5813 -2.5162
C -2.3405 -1.7357 -1.6777
O 2.5917 2.8411 -0.0280
C 2.0672 1.6335 -0.3030
C -0.1749 -1.4925 1.5725
C 3.9689 1.2798 0.7820
H -0.2876 0.5335 -3.5282
H -0.3059 -2.3954 2.1722
C 2.8479 0.6234 0.1635
H 4.8077 0.8124 1.2659
C -1.5070 0.9618 0.2588
H -2.5662 0.7585 0.4310
H -1.4304 1.9274 -0.2398
H -1.2090 1.7918 2.2403
H -3.2688 -1.3159 -1.2865
C 0.3444 0.4716 -1.3433
C -0.7310 1.0503 1.5975
H -1.2991 1.4655 -2.3838
O 0.9071 1.7112 -0.9587
H 0.8701 -1.4507 1.2589
H 1.1423 -0.2293 -1.5904
H -2.0712 -1.1543 0.8498
C -1.1135 -1.4247 0.3877
C 3.7672 2.6076 0.6418
H -0.4077 -1.3851 -2.1104
C -0.8441 -0.1895 -0.5056
H 2.6580 -0.4310 0.0946
H -0.7742 -3.1081 -1.0231
H 4.3159 3.4817 0.9339
H 0.1646 -0.0725 3.1989
H -2.5639 -2.3460 -2.5506
H -1.5111 -0.4898 2.8993
C -0.5635 -0.2542 2.4066
H 0.2618 1.4394 1.3749
C -1.5877 -2.5434 -0.5625
C -1.2425 -0.7038 -1.8804
H -2.2340 -3.2500 -0.0421

Rotational constants (GHz): 0.865, 0.349, 0.305

c1coc(O[C@@H]2C[C@H]3CC[C@@H]4CCCC[C@@]432)c1, C15H20O2

37
c1coc(O[C@@H]2C[C@H]3CC[C@@H]4CCCC[C@@]432)c1
H 1.2873 2.3426 -2.7472
C -2.4597 -1.8912 2.0438
C 2.9313 -0.5454 0.0155
H 3.1642 -0.6553 -2.1762
H -1.4152 1.8315 -1.4240
H -0.1040 2.1488 0.6965
C 0.3010 1.8704 -2.7223
H -4.0362 -2.8928 3.3115
C -0.4209 2.2880 -1.4473
H 0.9117 -1.3146 -1.5303
O -1.2827 0.1774 1.3281
H -4.4607 -0.3294 4.1590
H 0.9864 0.0416 -3.6660
C 1.1113 -0.2361 -1.5354
H -0.5666 3.3687 -1.4210
C 2.6294 -0.0802 -1.4203
C 0.3782 1.8399 -0.2303
H 2.9112 0.9675 -1.5452
H 1.8394 0.4674 1.6471
C -2.1590 -0.5665 2.0033
C -3.5269 -1.9974 3.0030
H 3.8182 -0.0650 0.4251
H -0.2374 2.2179 -3.6050
C 0.6084 0.3398 -0.1973
C -3.7712 -0.7474 3.4514
C 1.6582 -0.2022 0.8076
H 0.4700 -1.5024 2.2319
C 0.6628 -1.3361 1.1744
H -0.5640 -0.0741 -2.8599
H 1.3580 2.3289 -0.2558
O -2.9301 0.1501 2.8411
H 3.1110 -1.6222 0.0336
H 0.9103 -2.2871 0.7035
H -1.1051 -1.1354 -0.2439
H -1.9876 -2.6792 1.4872
C 0.4398 0.3530 -2.7732
C -0.4605 -0.5733 0.4370

Rotational constants (GHz): 0.973, 0.289, 0.254

C[Si](C)(C)[C@@H](O)[C@@H](O)CCCl, C7H17ClO2Si

28
C[Si](C)(C)[C@@H](O)[C@@H](O)CCCl
H -1.1075 2.9987 -1.0092
H -2.6295 -2.9650 0.5578
H 1.5812 3.6384 0.5080
O 0.9195 -2.4709 -0.9791
H -0.2631 1.9524 -2.1454
C 1.8872 2.6257 0.2415
H -1.7002 -0.7421 0.2065
O 1.7741 -0.7315 0.9584
Cl -2.3298 -2.9235 -1.7674
C 1.1123 -0.2532 -0.2179
C -0.7530 1.9794 -1.1705
H -0.6274 2.4938 2.1706
Si 0.4243 1.4707 0.1905
C 0.1399 -1.2932 -0.7447
C -1.7484 -2.8633 -0.0672
H 0.2306 1.0109 2.5989
C -0.4202 1.4701 1.8544
H -1.6281 1.3297 -1.2195
H 0.4475 -3.0209 -1.6087
H 2.6131 2.2859 0.9809
H -0.5976 -1.6599 1.2359
H 1.8557 -0.1082 -1.0144
H 2.1785 -1.5722 0.7235
H -0.2691 -0.9353 -1.6931
H 2.3889 2.6708 -0.7261
H -1.3644 0.9263 1.8488
C -1.0025 -1.5811 0.2242
H -1.1121 -3.7325 0.0634

Rotational constants (GHz): 1.314, 0.426, 0.390

C[Si](C)(C)[C@@H](O)[C@H](O)CCCl, C7H17ClO2Si

28
C[Si](C)(C)[C@@H](O)[C@H](O)CCCl
H 0.9248 1.9435 -2.4851
H -1.2139 -1.7886 -2.0119
Si 0.6157 -0.2421 -1.3698
H 0.0496 2.1544 -0.9717
H 2.1656 -0.9813 1.7059
C 0.7153 -0.7952 0.4499
H -1.0157 -0.5013 -3.1939
C 1.9769 -1.1238 -2.2830
O 2.1121 -0.8539 0.7529
H -3.2819 0.9016 2.1967
C 0.8641 1.6072 -1.4490
H 1.7937 1.8869 -0.9515
H -1.8755 -0.8132 1.0574
H 1.8289 -2.2042 -2.2553
H 0.2741 -1.7978 0.5567
H 0.3153 0.2627 3.3897
H -1.6761 0.7942 0.3572
C 0.0275 0.1029 1.4610
H -1.8750 -0.1852 -1.6923
H 2.9429 -0.9096 -1.8286
H 2.0046 -0.8149 -3.3291
O 0.3273 -0.4518 2.7486
C -2.2311 0.7562 2.4246
C -1.0295 -0.7190 -2.1244
Cl -1.5930 2.3632 2.9063
H -2.1343 0.1183 3.2964
C -1.4770 0.1887 1.2420
H 0.4646 1.1022 1.4002

Rotational constants (GHz): 1.278, 0.432, 0.390

c1ccc2c(Nc3cnccn3)nncc2c1, C12H9N5

26
c1ccc2c(Nc3cnccn3)nncc2c1
H 1.6441 -1.1736 1.3268
H -1.4548 2.5130 -1.0612
C -0.3964 -0.0834 -0.2914
C 1.2525 -3.2263 0.9800
H 0.2895 6.0311 0.2224
H -2.5141 -2.6367 -2.0396
H 1.9874 4.7123 1.5143
C -0.8306 -2.4149 -0.6746
N -2.1375 -0.6761 -1.7075
N 0.3407 0.9011 0.3199
N -0.6754 4.3465 -0.4892
N 1.2117 2.8907 0.9506
C 1.2146 4.2218 0.9381
H -1.1953 -4.5133 -0.9939
C -0.0402 -1.4558 -0.0260
H 1.1049 0.6153 0.9062
C 1.0121 -1.8816 0.8091
C -1.8773 -1.9365 -1.5133
N -1.3821 0.2712 -1.0806
C 0.4563 -4.1863 0.3294
C 0.2606 2.2862 0.2382
H 2.0606 -3.5476 1.6212
H 0.6588 -5.2373 0.4761
C -0.6941 3.0170 -0.4905
C -0.5738 -3.7871 -0.4879
C 0.2778 4.9504 0.2233

Rotational constants (GHz): 1.271, 0.265, 0.219

CO[C@@H]1CCN[C@@H]2[C@H]1OCC[C@@H]2NC(=O)/C(=N/O)c1cnnnc1, C14H20N6O4

44
CO[C@@H]1CCN[C@@H]2[C@H]1OCC[C@@H]2NC(=O)/C(=N/O)c1cnnnc1
C -0.8164 -0.0469 -0.2983
H 1.5079 1.8483 2.4278
H 0.2326 1.6965 0.3910
H 0.1782 4.4503 3.7585
O -0.6203 -1.2311 -2.8279
N 1.7076 -3.7699 -6.2779
C -0.4728 4.6426 2.9027
H 0.8077 -0.9601 -4.9187
C 1.5980 -1.9881 -2.4696
H -3.5247 0.3298 0.2207
H 4.2939 -2.5203 -1.3133
N 2.5467 -1.9900 -1.6079
H -3.6749 -0.9930 1.3890
C 2.0968 -3.9060 -4.0175
C -1.8585 -1.0422 0.2116
C -0.2910 1.6691 3.6042
H -2.1188 2.7371 3.1499
N 1.2528 -2.5350 -6.1517
O 3.6847 -2.6460 -2.0458
N 0.4719 0.1737 1.7730
H 1.5222 0.4895 3.5452
C 0.3317 -1.2706 -2.0610
H 2.4491 -4.5311 -3.2109
C -2.9737 -0.3015 0.9283
H -0.8720 0.8790 4.0846
H -1.3892 -1.7510 0.8972
O -2.4627 0.5078 1.9793
C -0.3713 0.8918 0.8169
C 1.2048 -1.9632 -4.9467
H 1.1510 -0.8214 -0.2435
H -2.2574 -1.6095 -0.6296
C 1.6405 -2.6155 -3.8031
N 2.1205 -4.4624 -5.2298
O -0.5647 3.5277 2.0436
H 0.0515 2.3422 4.3917
H -1.2703 0.5465 -1.0949
H -0.0537 5.4572 2.3196
C -1.6054 1.5155 1.4720
N 0.3490 -0.7070 -0.8454
H -2.1437 2.1258 0.7355
H -1.4610 4.9340 3.2699
C 0.8931 1.0583 2.8617
H -0.0825 -0.5715 2.1825
C -1.2071 2.4106 2.6371

Rotational constants (GHz): 0.599, 0.096, 0.091